Bonds broken and formed (computed, gas phase, 298.15 K, bond dissociation enthalpies in kJ/mol, from a machine-learned potential, ±2 kJ/mol):

Oc1cc(C(F)(F)F)on1 + CCl → C + Oc1noc(C(F)(F)F)c1Cl: ΔH 11.7 kJ/mol
  broken: H-C in Oc1cc(C(F)(F)F)on1 516.9, C-Cl in CCl 349.7
  formed: H-C in C 438.0, C-Cl in Oc1noc(C(F)(F)F)c1Cl 416.9